Calculated conformers (isolated molecules, atoms numbered as in the SMILES, hydrogens last, ±0.4 kJ/mol):

c1cncc(SC[C@@H]2CNCC[C@H](NC[C@H]3CCCCO3)C2)c1:

conformer: shape | relative energy (kJ/mol)
- 1: C4-C5-S6-C7 51°; C5-S6-C7-C8 49°; S6-C7-C8-C9 -177°; C12-C13-N14-C15 165°; C13-N14-C15-C16 -172°; C15 on C16 equatorial | 0.00
- 2: C4-C5-S6-C7 2°; C5-S6-C7-C8 180°; S6-C7-C8-C9 -59°; C12-C13-N14-C15 67°; C13-N14-C15-C16 168°; C15 on C16 equatorial | 0.18
- 3: C4-C5-S6-C7 -113°; C5-S6-C7-C8 50°; S6-C7-C8-C9 179°; C12-C13-N14-C15 165°; C13-N14-C15-C16 -168°; C15 on C16 equatorial | 2.36
- 4: C4-C5-S6-C7 118°; C5-S6-C7-C8 -59°; S6-C7-C8-C9 -65°; C12-C13-N14-C15 62°; C13-N14-C15-C16 164°; C15 on C16 equatorial | 7.67
- 5: C4-C5-S6-C7 57°; C5-S6-C7-C8 174°; S6-C7-C8-C9 70°; C12-C13-N14-C15 68°; C13-N14-C15-C16 173°; C15 on C16 equatorial | 11.62

O=C1C[C@@H](CCl)C(=O)O1:

- 1: C3-C4-C5-Cl6 55° | 0.00
- 2: C3-C4-C5-Cl6 -64° | 1.71
- 3: C3-C4-C5-Cl6 -166° | 14.15
- 4: C3-C4-C5-Cl6 -180° | 14.33